Isomers (calculated, isolated molecules, 298.15 K, ±0.4 kcal/mol)

C10H16O:

{"isomer": "CO/C=C/[C@H]1C[C@@H]1C1CCC1", "enthalpy_above_the_lowest_of_these_kcal_per_mol": 50.4}
{"isomer": "C=CC/C=C/[C@H]1C[C@H]1COC", "enthalpy_above_the_lowest_of_these_kcal_per_mol": 50.0}
{"isomer": "OC/C=C/[C@H]1C[C@H]1C1CCC1", "enthalpy_above_the_lowest_of_these_kcal_per_mol": 44.1}
{"isomer": "C=C(C)/C=C/[C@H]1C[C@@H]1COC", "enthalpy_above_the_lowest_of_these_kcal_per_mol": 42.7}
{"isomer": "C=CC/C=C/[C@H]1C[C@@H]1CCO", "enthalpy_above_the_lowest_of_these_kcal_per_mol": 39.8}
{"isomer": "C#C[C@@H]1CC[C@@H](COC)CC1", "enthalpy_above_the_lowest_of_these_kcal_per_mol": 34.6}
{"isomer": "C#CC[C@@H]1CC[C@H](OC)CC1", "enthalpy_above_the_lowest_of_these_kcal_per_mol": 33.0}
{"isomer": "C=C(C)/C=C/[C@H]1C[C@H]1CCO", "enthalpy_above_the_lowest_of_these_kcal_per_mol": 31.9}
{"isomer": "CC(C)(C)[C@H]1C[C@@H]1/C=C/C=O", "enthalpy_above_the_lowest_of_these_kcal_per_mol": 19.8}
{"isomer": "CC/C=C/[C@H]1C[C@H]1CC(C)=O", "enthalpy_above_the_lowest_of_these_kcal_per_mol": 19.6}
{"isomer": "CC(=O)[C@H]1C[C@@H]1/C=C/C(C)C", "enthalpy_above_the_lowest_of_these_kcal_per_mol": 14.4}
{"isomer": "C=C(C)[C@@H]1CC[C@@H](C=O)CC1", "enthalpy_above_the_lowest_of_these_kcal_per_mol": 0.0}

C6H6S:

{"isomer": "C#CCC1=C[C@H]1S", "enthalpy_above_the_lowest_of_these_kcal_per_mol": 82.9}
{"isomer": "CC#C[C@H]1C=C1S", "enthalpy_above_the_lowest_of_these_kcal_per_mol": 77.8}
{"isomer": "C#C[C@H]1[C@@H]2[C@H](S)[C@H]12", "enthalpy_above_the_lowest_of_these_kcal_per_mol": 77.4}
{"isomer": "C#CCSCC#C", "enthalpy_above_the_lowest_of_these_kcal_per_mol": 70.2}
{"isomer": "C#CCC#CCS", "enthalpy_above_the_lowest_of_these_kcal_per_mol": 68.6}
{"isomer": "C#CCC=C=CS", "enthalpy_above_the_lowest_of_these_kcal_per_mol": 66.2}
{"isomer": "C#CC=C=CCS", "enthalpy_above_the_lowest_of_these_kcal_per_mol": 65.3}
{"isomer": "CC#CCC#CS", "enthalpy_above_the_lowest_of_these_kcal_per_mol": 65.0}
{"isomer": "CC#CC#CCS", "enthalpy_above_the_lowest_of_these_kcal_per_mol": 58.2}
{"isomer": "C#CC(=C)/C=C/S", "enthalpy_above_the_lowest_of_these_kcal_per_mol": 47.0}
{"isomer": "c1cc2c(s1)CC2", "enthalpy_above_the_lowest_of_these_kcal_per_mol": 22.2}
{"isomer": "2-vinylthiophene (C=Cc1cccs1)", "enthalpy_above_the_lowest_of_these_kcal_per_mol": 0.0}

C8H10O2S:

{"isomer": "C#C[C@H](C=C)O/C=C/[S@@](C)=O", "enthalpy_above_the_lowest_of_these_kcal_per_mol": 86.1}
{"isomer": "C#C/C=C(\\C1CC1)S(C)(=O)=O", "enthalpy_above_the_lowest_of_these_kcal_per_mol": 66.3}
{"isomer": "C#C[C@H]1C[C@@H]1/C=C/S(C)(=O)=O", "enthalpy_above_the_lowest_of_these_kcal_per_mol": 66.2}
{"isomer": "C#CCC(=C)/C=C/S(C)(=O)=O", "enthalpy_above_the_lowest_of_these_kcal_per_mol": 58.2}
{"isomer": "C=C(C#CC)/C=C/S(C)(=O)=O", "enthalpy_above_the_lowest_of_these_kcal_per_mol": 52.2}
{"isomer": "C=C/C=C(\\SC)C(=O)[C@H]1CO1", "enthalpy_above_the_lowest_of_these_kcal_per_mol": 45.5}
{"isomer": "CC#C/C(O)=C/C(=O)CSC", "enthalpy_above_the_lowest_of_these_kcal_per_mol": 28.0}
{"isomer": "COCO/C=C\\c1cccs1", "enthalpy_above_the_lowest_of_these_kcal_per_mol": 19.4}
{"isomer": "COc1ccc(CC(C)=O)s1", "enthalpy_above_the_lowest_of_these_kcal_per_mol": 5.7}
{"isomer": "C=C/C=C(\\CC(C)=O)C(=O)S", "enthalpy_above_the_lowest_of_these_kcal_per_mol": 5.1}
{"isomer": "CC(=O)CSCc1ccco1", "enthalpy_above_the_lowest_of_these_kcal_per_mol": 4.2}
{"isomer": "C=CCC(O)(O)c1cccs1", "enthalpy_above_the_lowest_of_these_kcal_per_mol": 0.0}

C12H15BrF2N2O3S:

{"isomer": "C=C[C@H](Br)[C@@H](Oc1cc(C(F)F)sn1)N(CCO)C(C)=O", "enthalpy_above_the_lowest_of_these_kcal_per_mol": 1.3}
{"isomer": "C=C[C@H](Br)[C@H](Oc1cc(C(F)F)sn1)N(CCO)C(C)=O", "enthalpy_above_the_lowest_of_these_kcal_per_mol": 0.0}